Computed conformers (isolated molecules, atoms numbered as in the SMILES, hydrogens last, ±0.4 kJ/mol):

Oc1n[nH]c2c(C(F)F)nnnc12

conformer: shape, energy above the lowest (kJ/mol)
1: H14-O1-C2-N3 180°; C5-C6-C7-F8 -44°, 0.0
2: H14-O1-C2-N3 0°; C5-C6-C7-F8 -46°, 0.5

Oc1n[nH]nc1CO[C@@H]1CC[C@@H]2CC[C@@H]2C1

1: H17-O1-C2-N3 -169°; N5-C6-C7-O8 147°; C6-C7-O8-C9 -79°; C7-O8-C9-C10 -83°; hydrogen bond O1-H···O8 2.06 Å, 0.0
2: H17-O1-C2-N3 -172°; N5-C6-C7-O8 163°; C6-C7-O8-C9 173°; C7-O8-C9-C10 -82°; hydrogen bond O1-H···O8 1.96 Å, 4.2
3: H17-O1-C2-N3 1°; N5-C6-C7-O8 100°; C6-C7-O8-C9 -73°; C7-O8-C9-C10 -75°, 7.0
4: H17-O1-C2-N3 -178°; N5-C6-C7-O8 177°; C6-C7-O8-C9 176°; C7-O8-C9-C10 -80°; hydrogen bond O1-H···O8 1.93 Å, 7.8
5: H17-O1-C2-N3 176°; N5-C6-C7-O8 -170°; C6-C7-O8-C9 175°; C7-O8-C9-C10 -173°; hydrogen bond O1-H···O8 1.93 Å, 8.0

Oc1n[nH]nc1CO[C@@H]1CC[C@H]2CC[C@@H]2C1

1: H17-O1-C2-N3 -169°; N5-C6-C7-O8 146°; C6-C7-O8-C9 -79°; C7-O8-C9-C10 -84°; O8 on C9 equatorial; C13 on C12 equatorial; C14 on C15 equatorial; hydrogen bond O1-H···O8 2.08 Å, 0.0
2: H17-O1-C2-N3 -177°; N5-C6-C7-O8 172°; C6-C7-O8-C9 168°; C7-O8-C9-C10 -166°; O8 on C9 equatorial; C13 on C12 equatorial; C14 on C15 equatorial; hydrogen bond O1-H···O8 1.93 Å, 0.3
3: H17-O1-C2-N3 -172°; N5-C6-C7-O8 155°; C6-C7-O8-C9 -96°; C7-O8-C9-C10 -172°; O8 on C9 equatorial; C13 on C12 equatorial; C14 on C15 equatorial; hydrogen bond O1-H···O8 2.01 Å, 1.1
4: H17-O1-C2-N3 2°; N5-C6-C7-O8 86°; C6-C7-O8-C9 65°; C7-O8-C9-C10 -167°; O8 on C9 equatorial; C13 on C12 equatorial; C14 on C15 equatorial, 7.1
5: H17-O1-C2-N3 -1°; N5-C6-C7-O8 -95°; C6-C7-O8-C9 174°; C7-O8-C9-C10 -166°; O8 on C9 equatorial; C13 on C12 equatorial; C14 on C15 equatorial, 10.0

Oc1nc(/C(=C\OC(F)(F)F)NNC(F)(F)F)nc2scnc12

1: H24-O1-C2-N3 180°; N3-C4-C5-C6 -163°; C5-C6-O7-C8 164°; C6-O7-C8-F9 -180°; C4-C5-N12-N13 -161°, 0.0
2: H24-O1-C2-N3 -180°; N3-C4-C5-C6 157°; C5-C6-O7-C8 -152°; C6-O7-C8-F9 61°; C4-C5-N12-N13 160°, 0.3
3: H24-O1-C2-N3 180°; N3-C4-C5-C6 27°; C5-C6-O7-C8 -138°; C6-O7-C8-F9 -179°; C4-C5-N12-N13 -163°, 2.8
4: H24-O1-C2-N3 180°; N3-C4-C5-C6 21°; C5-C6-O7-C8 160°; C6-O7-C8-F9 179°; C4-C5-N12-N13 -159°, 3.3

Oc1nc(C(F)(F)F)[nH]c1F

1: H12-O1-C2-N3 0°; N3-C4-C5-F6 -180°, 0.0
2: H12-O1-C2-N3 -179°; N3-C4-C5-F6 -179°, 11.1

Oc1nc([C@@H](O)[C@@H]2C[C@@H]3OCN[C@@H]23)cs1

1: H16-O1-C2-N3 1°; N3-C4-C5-O6 -31°; C4-C5-O6-H18 28°; C4-C5-C7-C8 172°; hydrogen bond O6-H···N3 2.15 Å, 0.0
2: H16-O1-C2-N3 0°; N3-C4-C5-O6 169°; C4-C5-O6-H18 -70°; C4-C5-C7-C8 -72°, 0.8
3: H16-O1-C2-N3 0°; N3-C4-C5-O6 -45°; C4-C5-O6-H18 35°; C4-C5-C7-C8 -70°; hydrogen bond O6-H···N3 2.26 Å, 1.3
4: H16-O1-C2-N3 -1°; N3-C4-C5-O6 -51°; C4-C5-O6-H18 43°; C4-C5-C7-C8 171°, 1.6
5: H16-O1-C2-N3 -1°; N3-C4-C5-O6 -46°; C4-C5-O6-H18 36°; C4-C5-C7-C8 -69°; hydrogen bond O6-H···N3 2.28 Å, 1.8